**Calculated reaction thermochemistry (gas phase, 298.15 K, machine-learned potential, ±0.03 eV)**

| reaction | ΔH (eV) |
| --- | --- |
| COC1C2CCNC21 + ClCl -> COC1(Cl)C2CCNC21 + Cl | -1.413 |
| COC1C2CCNC21 + ClCl -> COC1C2NCC(Cl)C21 + Cl | -1.362 |
| COC1C2CCNC21 + [H][H] -> COC1CCCNC1 | -1.808 |
| COC1C2CCNC21 + [H][H] -> COCC1CCNC1 | -1.565 |
| COC1CC(N)CCN1 + ClCl -> COC1CC(N)CC(Cl)N1 + Cl | -1.447 |
| COC1CC(N)CCN1 + ClCl -> COC1CC(N)C(Cl)CN1 + Cl | -1.363 |
| COC1CC(NN)CO1 + ClCl -> NNC1COC(OCCl)C1 + Cl | -1.317 |
| COC1CC(NN)CO1 + ClCl -> COC1CC(NN)C(Cl)O1 + Cl | -1.376 |